Vibrations (calculated, isolated molecules, harmonic):

N#CC[C@H](Cl)C#N, C4H3ClN2

Frequencies (harmonic, cm-1): 77, 118, 159, 241, 304, 365, 486, 512, 530, 715, 942, 958, 999, 1071, 1211, 1289, 1307, 1386, 1471, 2299, 2308, 3072, 3112, 3131
Zero-point energy: 40.1 kcal/mol
Entropy at 298.15 K (vibrations below 60 cm^-1 counted as 60): 356.5 J/(mol K)
Rotational constants (GHz): 3.656, 1.464, 1.086

N#CC[C@H](Cl)C[C@H]1CO1, C6H8ClNO

Frequencies (harmonic, cm-1): 51, 66, 134, 148, 181, 273, 307, 348, 377, 417, 498, 597, 738, 784, 870, 891, 918, 948, 964, 1035, 1080, 1105, 1158, 1167, 1183, 1220, 1253, 1281, 1293, 1343, 1356, 1394, 1461, 1474, 1476, 1536, 2299, 3048, 3084, 3100, 3105, 3117, 3142, 3153, 3214
Zero-point energy: 83.8 kcal/mol
Entropy at 298.15 K (vibrations below 60 cm^-1 counted as 60): 402.8 J/(mol K)
Rotational constants (GHz): 1.409, 1.255, 0.760

N#CC[C@H](Cl)C[C@@H]1CO1, C6H8ClNO

Frequencies (harmonic, cm-1): 56, 73, 88, 147, 159, 264, 320, 350, 371, 439, 466, 550, 729, 792, 871, 893, 925, 957, 967, 1061, 1095, 1110, 1140, 1168, 1178, 1221, 1244, 1292, 1302, 1324, 1355, 1394, 1458, 1472, 1478, 1536, 2299, 3040, 3072, 3092, 3111, 3115, 3129, 3152, 3212
Zero-point energy: 83.6 kcal/mol
Entropy at 298.15 K (vibrations below 60 cm^-1 counted as 60): 408.1 J/(mol K)
Rotational constants (GHz): 1.502, 1.018, 0.655

N#CC[C@H](Cl)CF, C4H5ClFN

Frequencies (harmonic, cm-1): 64, 123, 159, 223, 293, 366, 378, 418, 633, 733, 876, 947, 960, 1060, 1090, 1146, 1232, 1256, 1284, 1349, 1381, 1429, 1469, 1521, 2304, 3074, 3078, 3116, 3129, 3147
Zero-point energy: 54.7 kcal/mol
Entropy at 298.15 K (vibrations below 60 cm^-1 counted as 60): 362.4 J/(mol K)
Rotational constants (GHz): 2.075, 2.039, 1.234

N#CC[C@H](Cl)C[N+](=O)[O-], C4H5ClN2O2

Frequencies (harmonic, cm-1): 34, 52, 114, 145, 187, 270, 321, 362, 375, 484, 585, 645, 686, 760, 877, 928, 940, 968, 1064, 1144, 1221, 1246, 1267, 1343, 1359, 1400, 1416, 1476, 1478, 1618, 2303, 3078, 3102, 3131, 3143, 3167
Zero-point energy: 61.0 kcal/mol
Entropy at 298.15 K (vibrations below 60 cm^-1 counted as 60): 401.1 J/(mol K)
Rotational constants (GHz): 1.787, 0.987, 0.786

N#CC[C@H](Cl)Cc1ccc(Cl)cc1, C10H9Cl2N

Frequencies (harmonic, cm-1): 30, 57, 69, 106, 136, 157, 220, 281, 310, 327, 369, 378, 398, 420, 472, 506, 568, 643, 665, 729, 744, 811, 846, 852, 888, 942, 948, 972, 988, 1017, 1036, 1103, 1122, 1127, 1199, 1202, 1232, 1238, 1259, 1314, 1333, 1342, 1363, 1396, 1441, 1473, 1485, 1533, 1620, 1648, 2296, 3049, 3075, 3104, 3106, 3130, 3179, 3192, 3214, 3215
Zero-point energy: 104.2 kcal/mol
Entropy at 298.15 K (vibrations below 60 cm^-1 counted as 60): 466.5 J/(mol K)
Rotational constants (GHz): 0.997, 0.341, 0.279